# Bonds broken and formed, computed (isolated molecules, 298.15 K, bond dissociation enthalpies in kcal/mol, machine-learned potential, ±0.5 kcal/mol)

CN(C)C(O)C=CCO + [H][H] -> O + CC=CC(O)N(C)C; broken O-C in CN(C)C(O)C=CCO 82.1, H-H in [H][H] 104.1; formed O-H in O 118.6, C-H in CC=CC(O)N(C)C 87.5; ΔH 186.2 - 206.1 = -19.9 kcal/mol

CN(C)C=CC(O)F + OO -> CN(C)C=CO + OC(O)F; broken C-C in CN(C)C=CC(O)F 104.0, O-O in OO 50.1; formed C-O in CN(C)C=CO 108.6, C-O in OC(O)F 106.0; ΔH 154.1 - 214.6 = -60.5 kcal/mol